Geometry, computed (isolated molecules, Å, at the energy minimum):

FC(F)[C@]1(Cc2cnno2)CC[C@H](/N=N/[C@H]2CCCN2)C1, C13H19F2N5O

40
C13H19F2N5O
F -0.0830 -4.9923 1.3921
C -0.8041 -3.9101 0.9917
F -1.6462 -4.3463 0.0149
C 0.1045 -2.8166 0.4714
C 0.9789 -3.4181 -0.6473
C 1.7509 -2.4035 -1.4084
C 1.5802 -1.8457 -2.6326
N 2.5914 -0.9306 -2.8092
N 3.3396 -0.9005 -1.8065
O 2.8334 -1.8531 -0.8518
C 0.9385 -2.2420 1.6489
C 0.3910 -0.8351 1.8995
C -0.0720 -0.3859 0.5173
N -1.0201 0.7214 0.6177
N -0.6093 1.7591 0.0786
C -1.5716 2.8779 0.1882
C -0.9347 3.9812 1.0468
C -0.4755 5.0574 0.0437
C -0.5968 4.3701 -1.3127
N -1.7557 3.5005 -1.1017
C -0.7624 -1.6363 -0.0187
H -1.4123 -3.5804 1.8350
H 1.6655 -4.1461 -0.2159
H 0.3386 -3.9440 -1.3549
H 0.8353 -2.0267 -3.3837
H 0.8767 -2.8787 2.5309
H 1.9877 -2.1916 1.3659
H 1.1260 -0.1625 2.3368
H -0.4789 -0.8627 2.5596
H 0.7775 -0.0891 -0.1035
H -2.5088 2.4903 0.5881
H -1.6628 4.3714 1.7535
H -0.1030 3.5703 1.6168
H 0.5352 5.4068 0.2408
H -1.1460 5.9136 0.0803
H 0.3141 3.8067 -1.5371
H -0.7902 5.0657 -2.1269
H -1.8820 2.8182 -1.8372
H -0.8916 -1.6283 -1.0997
H -1.7579 -1.6843 0.4295

Rotational constants (GHz): 0.457, 0.166, 0.139

FC(F)[C@]1(Cc2cnno2)CC[C@@H](/N=N/[C@H]2CCCN2)C1, C13H19F2N5O

40
C13H19F2N5O
F 3.8141 -2.1914 -1.0169
C 3.4849 -1.4293 0.0613
F 4.3804 -0.4009 0.0953
C 2.0786 -0.8772 -0.0912
C 1.0797 -2.0291 -0.3148
C 0.8475 -2.9131 0.8567
C -0.2590 -3.1794 1.5936
N 0.1071 -4.0799 2.5674
N 1.3209 -4.3640 2.4744
O 1.8611 -3.6221 1.3588
C 2.0211 0.0990 -1.2983
C 1.8462 1.4951 -0.6957
C 1.0763 1.2539 0.5987
N -0.3224 0.9509 0.2672
N -1.1297 1.6595 0.8769
C -2.5580 1.3440 0.5717
C -3.2666 2.6562 0.1880
C -3.8019 2.4073 -1.2294
C -2.9288 1.2665 -1.7294
N -2.8062 0.4414 -0.5254
C 1.7228 -0.0181 1.1454
H 3.6339 -2.0318 0.9548
H 0.1204 -1.5837 -0.5736
H 1.4122 -2.6289 -1.1630
H -1.2633 -2.8111 1.5020
H 2.9088 0.0248 -1.9219
H 1.1618 -0.1507 -1.9192
H 1.3327 2.1858 -1.3630
H 2.8161 1.9231 -0.4418
H 1.1095 2.0883 1.2999
H -2.9255 0.9313 1.5129
H -4.0544 2.9086 0.8925
H -2.5381 3.4661 0.2038
H -3.7470 3.2922 -1.8594
H -4.8378 2.0750 -1.1895
H -3.3854 0.6961 -2.5356
H -1.9614 1.6505 -2.0780
H -2.0547 -0.2314 -0.6034
H 2.6297 0.2666 1.6791
H 1.0749 -0.5403 1.8491

Rotational constants (GHz): 0.447, 0.192, 0.152

C#CCNC(=O)OCN, C5H8N2O2

17
C5H8N2O2
C 0.5534 1.1699 3.6214
C 0.2066 0.2126 2.9774
C -0.1867 -0.9531 2.1784
N 0.3286 -0.9139 0.8262
C -0.4389 -0.3757 -0.1658
O -1.6261 -0.1594 -0.0861
O 0.3055 -0.1526 -1.2631
C -0.4468 0.3726 -2.3970
N 0.4071 0.5697 -3.5078
H 0.8482 2.0177 4.1882
H -1.2707 -0.9985 2.1019
H 0.1557 -1.8628 2.6685
H 1.3225 -0.8374 0.7003
H -1.2288 -0.3417 -2.6364
H -0.8984 1.3109 -2.0893
H 1.1376 1.2357 -3.3051
H 0.8313 -0.2940 -3.8116

Rotational constants (GHz): 4.087, 0.711, 0.682

C1C[C@H]2CNN[C@@H]2CCS1, C7H14N2S

24
C7H14N2S
C -0.1322 1.5229 -1.6647
C 0.8715 0.3894 -1.4742
C 0.3842 -0.7044 -0.5417
C 1.4254 -1.7794 -0.2343
N 1.0404 -2.3323 1.0891
N -0.0532 -1.5492 1.6085
C -0.0506 -0.2855 0.8656
C -1.4123 0.3865 0.9331
C -1.3832 1.9108 0.8821
S -0.2013 2.6730 -0.2681
H -1.1324 1.1460 -1.8831
H 0.1631 2.1464 -2.5079
H 1.8043 0.8128 -1.0945
H 1.0929 -0.0521 -2.4503
H -0.4891 -1.1852 -0.9990
H 2.4249 -1.3392 -0.1958
H 1.4312 -2.5674 -0.9866
H 1.8007 -2.1941 1.7396
H -0.8955 -2.0586 1.3594
H 0.7137 0.3604 1.3104
H -2.0381 0.0023 0.1239
H -1.9003 0.1007 1.8682
H -2.3816 2.2893 0.6682
H -1.0825 2.3070 1.8521

Rotational constants (GHz): 2.084, 0.860, 0.671

CC(=O)/C=C\C=C/c1ccccc1, C12H12O

25
C12H12O
C 3.2198 0.6399 3.6716
C 2.3139 1.0351 2.5319
O 2.2498 2.1885 2.1468
C 1.5276 -0.0691 1.9364
C 0.5521 0.0533 1.0113
C 0.0315 1.2864 0.4562
C -0.8294 1.3473 -0.5808
C -1.2939 0.2339 -1.4189
C -2.6277 0.2082 -1.8421
C -3.1044 -0.8284 -2.6324
C -2.2486 -1.8499 -3.0341
C -0.9140 -1.8209 -2.6462
C -0.4389 -0.7867 -1.8479
H 2.6356 0.1795 4.4691
H 3.9420 -0.1030 3.3313
H 3.7389 1.5148 4.0487
H 1.7597 -1.0617 2.3020
H 0.0745 -0.8613 0.6800
H 0.3287 2.2044 0.9397
H -1.2390 2.3195 -0.8304
H -3.2933 1.0047 -1.5363
H -4.1403 -0.8368 -2.9406
H -2.6160 -2.6523 -3.6577
H -0.2371 -2.5965 -2.9757
H 0.6082 -0.7489 -1.5819

Rotational constants (GHz): 2.546, 0.311, 0.288

CC(=O)/C=C\C=C\c1ccccc1, C12H12O

25
C12H12O
C 2.8590 2.9596 2.9067
C 1.9844 2.0814 2.0467
O 0.8166 1.8847 2.3326
C 2.6483 1.4957 0.8613
C 2.0784 0.6771 -0.0502
C 0.7169 0.1997 -0.0666
C 0.2838 -0.6181 -1.0475
C -1.0617 -1.1714 -1.1780
C -1.3720 -1.9407 -2.3039
C -2.6405 -2.4827 -2.4734
C -3.6214 -2.2664 -1.5135
C -3.3245 -1.5053 -0.3843
C -2.0599 -0.9631 -0.2166
H 3.2645 3.7793 2.3126
H 2.2809 3.3534 3.7360
H 3.7057 2.3849 3.2836
H 3.6895 1.7601 0.7273
H 2.7061 0.3327 -0.8663
H 0.0668 0.5245 0.7309
H 0.9849 -0.9003 -1.8278
H -0.6088 -2.1105 -3.0525
H -2.8612 -3.0726 -3.3517
H -4.6088 -2.6872 -1.6399
H -4.0819 -1.3369 0.3680
H -1.8453 -0.3780 0.6664

Rotational constants (GHz): 2.505, 0.296, 0.265